# Geometry, computed (isolated molecules, Å, at the energy minimum)

## C[Si](C)(C)CSSCc1ccco1, C9H16OS2Si

29
C[Si](C)(C)CSSCc1ccco1
C -2.071 0.544 0.696
Si -0.489 1.019 1.563
C -0.627 0.694 3.394
C -0.094 2.816 1.245
C 0.934 0.009 0.839
S 0.725 -1.748 1.211
S 2.168 -2.670 0.121
C 1.315 -2.988 -1.471
C 0.800 -1.768 -2.117
C -0.451 -1.256 -2.245
C -0.304 0.013 -2.892
C 1.026 0.172 -3.102
O 1.716 -0.904 -2.639
H -2.916 1.108 1.093
H -2.284 -0.518 0.823
H -2.001 0.747 -0.373
H 0.298 0.951 3.911
H -1.431 1.287 3.832
H -0.839 -0.357 3.595
H 0.825 3.115 1.749
H -0.897 3.460 1.606
H 0.031 3.005 0.178
H 0.937 0.151 -0.243
H 1.890 0.347 1.240
H 2.068 -3.479 -2.089
H 0.495 -3.680 -1.292
H -1.360 -1.722 -1.906
H -1.079 0.706 -3.169
H 1.615 0.944 -3.560

Rotational constants (GHz): 0.738, 0.410, 0.311

## O=C(CC1CC1)c1cccc(Br)c1, C11H11BrO

24
O=C(CC1CC1)c1cccc(Br)c1
O -1.520 0.160 -1.347
C -0.630 -0.082 -0.559
C 0.813 -0.193 -1.006
C 1.000 0.137 -2.457
C 1.234 1.561 -2.857
C 2.359 0.563 -2.934
C -0.945 -0.296 0.891
C -2.269 -0.160 1.309
C -2.604 -0.358 2.640
C -1.626 -0.697 3.571
C -0.313 -0.832 3.144
Br 1.024 -1.302 4.394
C 0.042 -0.634 1.817
H 1.424 0.471 -0.388
H 1.156 -1.208 -0.786
H 0.407 -0.454 -3.139
H 1.273 2.300 -2.069
H 0.796 1.906 -3.780
H 2.681 0.237 -3.911
H 3.146 0.638 -2.198
H -3.016 0.099 0.574
H -3.630 -0.252 2.962
H -1.877 -0.855 4.609
H 1.073 -0.750 1.520

Rotational constants (GHz): 1.036, 0.259, 0.211